Computed dissociation curves (gas phase, molecules kept rigid in the shapes that they have in contact, zero with the same shapes far apart, from a machine-learned potential, ±0.4 kJ/mol):

**FC(F)(F)CS and ammonia, N, S···N**

{"distance_angstrom": 3.10, "energy_kj_per_mol": -10.7}
{"distance_angstrom": 3.30, "energy_kj_per_mol": -18.8}
{"distance_angstrom": 3.50, "energy_kj_per_mol": -20.7}
{"distance_angstrom": 3.70, "energy_kj_per_mol": -19.6}
{"distance_angstrom": 3.90, "energy_kj_per_mol": -17.3}
{"distance_angstrom": 4.20, "energy_kj_per_mol": -13.5}
{"distance_angstrom": 4.50, "energy_kj_per_mol": -10.2}
{"distance_angstrom": 5.00, "energy_kj_per_mol": -6.3}
{"distance_angstrom": 5.50, "energy_kj_per_mol": -3.9}
{"distance_angstrom": 6.50, "energy_kj_per_mol": -1.8}
{"distance_angstrom": 7.50, "energy_kj_per_mol": -0.9}
{"distance_angstrom": 9.50, "energy_kj_per_mol": -0.3}

**CC(=O)[C@@H](C)Cl and ethylene oxide, C1CO1, C···O**

{"distance_angstrom": 2.56, "energy_kj_per_mol": -15.4}
{"distance_angstrom": 2.76, "energy_kj_per_mol": -25.8}
{"distance_angstrom": 2.96, "energy_kj_per_mol": -28.2}
{"distance_angstrom": 3.16, "energy_kj_per_mol": -26.8}
{"distance_angstrom": 3.36, "energy_kj_per_mol": -24.0}
{"distance_angstrom": 3.66, "energy_kj_per_mol": -19.3}
{"distance_angstrom": 3.96, "energy_kj_per_mol": -15.0}
{"distance_angstrom": 4.46, "energy_kj_per_mol": -9.9}
{"distance_angstrom": 4.96, "energy_kj_per_mol": -6.6}
{"distance_angstrom": 5.96, "energy_kj_per_mol": -3.1}
{"distance_angstrom": 6.96, "energy_kj_per_mol": -1.7}
{"distance_angstrom": 8.96, "energy_kj_per_mol": -0.7}